## Calculated effects of one substituent (gas phase, 298.15 K, ±0.02 eV)

### Bond dissociation enthalpy

substituent,molecule,product,bond dissociation enthalpy (eV)
hydroxy,CS(=O)(=O)CC(O)CC=O,CS(=O)(=O)CC(O)C[C]=O + [H],3.920
dimethylphosphino,CP(C)C(CC=O)CS(C)(=O)=O,CP(C)C(C[C]=O)CS(C)(=O)=O + [H],3.934
phenyl,CS(=O)(=O)CC(CC=O)c1ccccc1,CS(=O)(=O)CC(C[C]=O)c1ccccc1 + [H],3.918
bromo,CS(=O)(=O)CC(Br)CC=O,CS(=O)(=O)CC(Br)C[C]=O + [H],3.935
aminomethyl,CS(=O)(=O)CC(CN)CC=O,CS(=O)(=O)CC(CN)C[C]=O + [H],3.876
H,CS(=O)(=O)CCCC=O,CS(=O)(=O)CCC[C]=O + [H],3.911
4-pyridyl,CS(=O)(=O)CC(CC=O)c1ccncc1,CS(=O)(=O)CC(C[C]=O)c1ccncc1 + [H],3.930
methyl,CC(CC=O)CS(C)(=O)=O,CC(C[C]=O)CS(C)(=O)=O + [H],3.909

### Deprotonation enthalpy

substituent,molecule,product,deprotonation enthalpy (eV)
fluoro,Fc1cc(C2CC2)[nH]n1,Fc1cc(C2CC2)[n-]n1,15.047
formyl,O=Cc1cc(C2CC2)[nH]n1,O=Cc1cc(C2CC2)[n-]n1,14.702
isopropenyl,C=C(C)c1cc(C2CC2)[nH]n1,C=C(C)c1cc(C2CC2)[n-]n1,15.141
phenyl,c1ccc(-c2cc(C3CC3)[nH]n2)cc1,c1ccc(-c2cc(C3CC3)[n-]n2)cc1,15.018
H,c1cc(C2CC2)[nH]n1,c1cc(C2CC2)[n-]n1,15.324
tert-butyl,CC(C)(C)c1cc(C2CC2)[nH]n1,CC(C)(C)c1cc(C2CC2)[n-]n1,15.236
aminomethyl,NCc1cc(C2CC2)[nH]n1,NCc1cc(C2CC2)[n-]n1,15.182
2-oxopropyl,CC(=O)Cc1cc(C2CC2)[nH]n1,CC(=O)Cc1cc(C2CC2)[n-]n1,14.964

### Proton affinity

substituent,molecule,product,proton affinity (eV)
fluoro,CC(F)NC(=O)c1ccccc1,CC(F)NC(=[OH+])c1ccccc1,9.195
hydroxy,CC(O)NC(=O)c1ccccc1,CC(O)NC(=[OH+])c1ccccc1,9.392
chloro,CC(Cl)NC(=O)c1ccccc1,CC(Cl)NC(=[OH+])c1ccccc1,9.216
benzyl,CC(Cc1ccccc1)NC(=O)c1ccccc1,CC(Cc1ccccc1)NC(=[OH+])c1ccccc1,9.656
ethynyl,C#CC(C)NC(=O)c1ccccc1,C#CC(C)NC(=[OH+])c1ccccc1,9.409
mercapto,CC(S)NC(=O)c1ccccc1,CC(S)NC(=[OH+])c1ccccc1,9.316
isopropyl,CC(C)C(C)NC(=O)c1ccccc1,CC(C)C(C)NC(=[OH+])c1ccccc1,9.602
bromo,CC(Br)NC(=O)c1ccccc1,CC(Br)NC(=[OH+])c1ccccc1,9.217